Computed conformers (isolated molecules, atoms numbered as in the SMILES, hydrogens last, ±0.1 kcal/mol)

C#CN(C(=O)c1nnc(/C(O)=N/O)s1)[C@H]1C[C@H](C)CCC[C@@H]1OC

{"conformer": "1", "shape": "C2-N3-C4-O5 -173°; N3-C4-C6-N7 33°; N8-C9-C10-O11 0°; C9-C10-O11-H26 0°; C10-N12-O13-H27 180°; hydrogen bond O11-H···N8 2.13 Å", "delta_e_kcal_per_mol": 0.00}
{"conformer": "2", "shape": "C2-N3-C4-O5 -3°; N3-C4-C6-N7 -25°; N8-C9-C10-O11 176°; C9-C10-O11-H26 179°; C10-N12-O13-H27 180°; hydrogen bond O11-H···O13 1.97 Å", "delta_e_kcal_per_mol": 0.99}
{"conformer": "3", "shape": "C2-N3-C4-O5 175°; N3-C4-C6-N7 -17°; N8-C9-C10-O11 -1°; C9-C10-O11-H26 180°; C10-N12-O13-H27 -180°; hydrogen bond O11-H···O13 1.99 Å", "delta_e_kcal_per_mol": 2.08}
{"conformer": "4", "shape": "C2-N3-C4-O5 177°; N3-C4-C6-N7 -19°; N8-C9-C10-O11 0°; C9-C10-O11-H26 -180°; C10-N12-O13-H27 -179°; hydrogen bond O11-H···O13 1.99 Å", "delta_e_kcal_per_mol": 2.48}
{"conformer": "5", "shape": "C2-N3-C4-O5 164°; N3-C4-C6-N7 -28°; N8-C9-C10-O11 -177°; C9-C10-O11-H26 -180°; C10-N12-O13-H27 -180°; hydrogen bond O11-H···O13 1.97 Å", "delta_e_kcal_per_mol": 2.59}

C#CN(C(C)=O)c1cccc(C(=O)NP(C)C)c1C#CN

{"conformer": "1", "shape": "C2-N3-C4-C5 -178°; C2-N3-C7-C8 -90°; C10-C11-C12-O13 -19°; C11-C12-N14-P15 178°; C12-N14-P15-C16 -49°", "delta_e_kcal_per_mol": 0.00}
{"conformer": "2", "shape": "C2-N3-C4-C5 2°; C2-N3-C7-C8 -107°; C10-C11-C12-O13 21°; C11-C12-N14-P15 -177°; C12-N14-P15-C16 -55°", "delta_e_kcal_per_mol": 0.03}
{"conformer": "3", "shape": "C2-N3-C4-C5 -4°; C2-N3-C7-C8 101°; C10-C11-C12-O13 -20°; C11-C12-N14-P15 177°; C12-N14-P15-C16 -48°", "delta_e_kcal_per_mol": 0.05}
{"conformer": "4", "shape": "C2-N3-C4-C5 5°; C2-N3-C7-C8 -101°; C10-C11-C12-O13 3°; C11-C12-N14-P15 180°; C12-N14-P15-C16 51°", "delta_e_kcal_per_mol": 0.11}
{"conformer": "5", "shape": "C2-N3-C4-C5 -5°; C2-N3-C7-C8 -62°; C10-C11-C12-O13 20°; C11-C12-N14-P15 -176°; C12-N14-P15-C16 -179°", "delta_e_kcal_per_mol": 1.36}

C#CN(C(C)=O)c1nnc(NN)s1

{"conformer": "1", "shape": "C2-N3-C4-C5 0°; C2-N3-C7-N8 -2°; N9-C10-N11-N12 13°; C10-N11-N12-H19 28°", "delta_e_kcal_per_mol": 0.00}
{"conformer": "2", "shape": "C2-N3-C4-C5 0°; C2-N3-C7-N8 -2°; N9-C10-N11-N12 154°; C10-N11-N12-H19 -93°", "delta_e_kcal_per_mol": 0.77}
{"conformer": "3", "shape": "C2-N3-C4-C5 0°; C2-N3-C7-N8 1°; N9-C10-N11-N12 -151°; C10-N11-N12-H19 -85°", "delta_e_kcal_per_mol": 1.33}
{"conformer": "4", "shape": "C2-N3-C4-C5 -180°; C2-N3-C7-N8 178°; N9-C10-N11-N12 155°; C10-N11-N12-H19 -94°", "delta_e_kcal_per_mol": 4.29}